Calculated positions (Å), a relaxed molecule. Atoms in the order of the SMILES, hydrogens last

# O=C(O)/C=C\C(=O)O

atom x y z
O1 0.359 -2.386 -1.957
C2 0.103 -1.334 -1.427
O3 -0.460 -0.336 -2.092
C4 0.443 -1.184 0.028
C5 0.316 -0.181 0.910
C6 -0.242 1.165 0.685
O7 -0.696 1.611 -0.348
O8 -0.196 1.893 1.804
H9 -0.593 0.446 -1.517
H10 0.881 -2.101 0.398
H11 0.656 -0.351 1.922
H12 -0.572 2.758 1.595

Bonds of each atom but hydrogen, with their lengths:
O1: C2 1.205
C2: O1 1.205, O3 1.325, C4 1.502
O3: C2 1.325, H9 0.980
C4: C2 1.502, C5 1.342, H10 1.081
C5: C4 1.342, C6 1.474, H11 1.081
C6: C5 1.474, O7 1.213, O8 1.336
O7: C6 1.213
O8: C6 1.336, H12 0.966

Double bonds: O1=C2, C4=C5, C6=O7